Proton affinities, computed (isolated molecules, 298.15 K, ±2 kJ/mol)

C=CC1C=C1c1ccncc1:

| ion formed | atom | proton affinity (kJ/mol) |
| --- | --- | --- |
| C=CC1C=C1c1cc[nH+]cc1 | N | 944 |

CSCC(C)CC(C)=O:

| ion formed | atom | proton affinity (kJ/mol) |
| --- | --- | --- |
| C[SH+]CC(C)CC(C)=O | S | 883 |
| CSCC(C)CC(C)=[OH+] | O | 880 |

O=CCOC(=O)CBr:

| ion formed | atom | proton affinity (kJ/mol) |
| --- | --- | --- |
| O=CCOC(=[OH+])CBr | O | 814 |
| O=CC[OH+]C(=O)CBr | O | 748 |

CCc1cccc(S(=O)(=O)NCN)c1:

| ion formed | atom | proton affinity (kJ/mol) |
| --- | --- | --- |
| CCc1cccc(S(=O)(=O)NC[NH3+])c1 | N | 929 |